**Computed bonds broken and formed (gas phase, 298.15 K, bond dissociation enthalpies in kJ/mol, ±2 kJ/mol)**

CC(=O)C1COC(O)C1 + chloromethane (CCl) -> CC1COC(O)C1 + acetyl chloride (CC(=O)Cl)
Broken: C-C in CC(=O)C1COC(O)C1 342.0, C-Cl in chloromethane (CCl) 349.7
Formed: C-C in CC1COC(O)C1 368.4, C-Cl in acetyl chloride (CC(=O)Cl) 352.4
ΔH = 691.7 - 720.8 = -29.1 kJ/mol